**Heats of reaction (computed, isolated molecules, 298.15 K, machine-learned potential, ±1 kcal/mol)**

reaction: type | heat of reaction (kcal/mol) | ΔG (kcal/mol)
O=C(Nc1cccc(Cl)n1)c1ccccc1 + Cl ⇌ O=C(Nc1ccccn1)c1ccccc1 + ClCl: reverse of the chlorination of the aromatic ring | 30.6 | 30.0
O=C(Nc1cc([N+](=O)[O-])ccn1)c1ccccc1 + O ⇌ O=C(Nc1ccccn1)c1ccccc1 + O[N+](=O)[O-]: reverse of the nitration of the aromatic ring with nitric acid | 27.7 | 26.1
O=C(Nc1ccc([N+](=O)[O-])cn1)c1ccccc1 + O ⇌ O=C(Nc1ccccn1)c1ccccc1 + O[N+](=O)[O-]: reverse of the nitration of the aromatic ring with nitric acid | 29.1 | 27.5
Nc1ccccn1 + O=C(O)c1ccccc1 ⇌ O=C(Nc1ccccn1)c1ccccc1 + O: reverse of the hydrolysis of the C(=O)-N bond | -1.4 | 0.3
Cc1ccccc1 + O=CNc1ccccn1 ⇌ O=C(Nc1ccccn1)c1ccccc1 + C: reverse of the exchange of groups with methane | -8.6 | -5.4
O=C(Nc1ccccn1)c1ccc(Cl)cc1 + Cl ⇌ O=C(Nc1ccccn1)c1ccccc1 + ClCl: reverse of the chlorination of the aromatic ring | 29.1 | 28.5
Nc1ccccn1 + O=C(O)c1cnccn1 ⇌ O=C(Nc1ccccn1)c1cnccn1 + O: reverse of the hydrolysis of the C(=O)-N bond | -5.9 | -4.3
O=C(Nc1ccccn1)c1nccnc1Cl + Cl ⇌ O=C(Nc1ccccn1)c1cnccn1 + ClCl: reverse of the chlorination of the aromatic ring | 24.0 | 23.4
O=C(Nc1ncccc1[N+](=O)[O-])c1cnccn1 + O ⇌ O=C(Nc1ccccn1)c1cnccn1 + O[N+](=O)[O-]: reverse of the nitration of the aromatic ring with nitric acid | 21.8 | 19.8
O=C(Nc1ccccn1)c1cnc(Cl)cn1 + Cl ⇌ O=C(Nc1ccccn1)c1cnccn1 + ClCl: reverse of the chlorination of the aromatic ring | 29.6 | 29.0
O=C(Nc1ccccn1)c1nccnc1[N+](=O)[O-] + O ⇌ O=C(Nc1ccccn1)c1cnccn1 + O[N+](=O)[O-]: reverse of the nitration of the aromatic ring with nitric acid | 20.5 | 19.0
Cc1cc2c(NC(=O)Nc3cccnc3)nnnc2cn1 + FCF ⇌ O=C(Nc1cccnc1)Nc1nnnc2cnc(C(F)F)cc12 + C: reverse of the exchange of groups with methane | -2.2 | 0.0
Nc1nnnc2cnc(C(F)F)cc12 + O=C(O)Nc1cccnc1 ⇌ O=C(Nc1cccnc1)Nc1nnnc2cnc(C(F)F)cc12 + O: reverse of the hydrolysis of the C(=O)-N bond | -0.5 | 2.4
O=C(Nc1cccnc1)Nc1nnnc2cnc(C(F)(F)Cl)cc12 + Cl ⇌ O=C(Nc1cccnc1)Nc1nnnc2cnc(C(F)F)cc12 + ClCl: reverse of the chlorination of a saturated carbon | 27.7 | 26.5
O=C(Nc1cnccc1Cl)Nc1nnnc2cnc(C(F)F)cc12 + Cl ⇌ O=C(Nc1cccnc1)Nc1nnnc2cnc(C(F)F)cc12 + ClCl: reverse of the chlorination of the aromatic ring | 25.6 | 24.7
Nc1cccnc1 + O=C(O)Nc1nnnc2cnc(C(F)F)cc12 ⇌ O=C(Nc1cccnc1)Nc1nnnc2cnc(C(F)F)cc12 + O: reverse of the hydrolysis of the C(=O)-N bond | -5.0 | -2.8
O=C(Nc1cncc([N+](=O)[O-])c1)Nc1nnnc2cnc(C(F)F)cc12 + O ⇌ O=C(Nc1cccnc1)Nc1nnnc2cnc(C(F)F)cc12 + O[N+](=O)[O-]: reverse of the nitration of the aromatic ring with nitric acid | 27.7 | 25.8
O=C(Nc1cncc(Cl)c1)Nc1nnnc2cnc(C(F)F)cc12 + Cl ⇌ O=C(Nc1cccnc1)Nc1nnnc2cnc(C(F)F)cc12 + ClCl: reverse of the chlorination of the aromatic ring | 28.3 | 27.5
O=C(Nc1cccnc1[N+](=O)[O-])Nc1nnnc2cnc(C(F)F)cc12 + O ⇌ O=C(Nc1cccnc1)Nc1nnnc2cnc(C(F)F)cc12 + O[N+](=O)[O-]: reverse of the nitration of the aromatic ring with nitric acid | 26.1 | 24.1
Nc1cccnn1 + O=C(O)NC1CCCC(B(O)O)C1 ⇌ O=C(Nc1cccnn1)NC1CCCC(B(O)O)C1 + O: reverse of the hydrolysis of the C(=O)-N bond | -8.6 | -4.8
O=C(Nc1ccc([N+](=O)[O-])nn1)NC1CCCC(B(O)O)C1 + O ⇌ O=C(Nc1cccnn1)NC1CCCC(B(O)O)C1 + O[N+](=O)[O-]: reverse of the nitration of the aromatic ring with nitric acid | 21.4 | 21.4
O=C(Nc1cccnn1)NC1(Cl)CCCC(B(O)O)C1 + Cl ⇌ O=C(Nc1cccnn1)NC1CCCC(B(O)O)C1 + ClCl: reverse of the chlorination of a saturated carbon | 27.2 | 27.2
O=C(Nc1nnccc1Cl)NC1CCCC(B(O)O)C1 + Cl ⇌ O=C(Nc1cccnn1)NC1CCCC(B(O)O)C1 + ClCl: reverse of the chlorination of the aromatic ring | 17.9 | 18.3
O=C(Nc1nnccc1[N+](=O)[O-])NC1CCCC(B(O)O)C1 + O ⇌ O=C(Nc1cccnn1)NC1CCCC(B(O)O)C1 + O[N+](=O)[O-]: reverse of the nitration of the aromatic ring with nitric acid | 18.0 | 16.3
NC1CCCC(B(O)O)C1 + O=C(O)Nc1cccnn1 ⇌ O=C(Nc1cccnn1)NC1CCCC(B(O)O)C1 + O: reverse of the hydrolysis of the C(=O)-N bond | -10.2 | -6.7
O=C(Nc1cccnn1)NC1CCCC(Cl)(B(O)O)C1 + Cl ⇌ O=C(Nc1cccnn1)NC1CCCC(B(O)O)C1 + ClCl: reverse of the chlorination of a saturated carbon | 24.9 | 25.0
O=C(Nc1ccc(Cl)nn1)NC1CCCC(B(O)O)C1 + Cl ⇌ O=C(Nc1cccnn1)NC1CCCC(B(O)O)C1 + ClCl: reverse of the chlorination of the aromatic ring | 23.3 | 24.4
Nc1cccnn1 + O=C(O)c1ccccc1Cl ⇌ O=C(Nc1cccnn1)c1ccccc1Cl + O: reverse of the hydrolysis of the C(=O)-N bond | -4.1 | -2.1
O=C(Nc1cccnn1)c1ccc(Cl)cc1Cl + Cl ⇌ O=C(Nc1cccnn1)c1ccccc1Cl + ClCl: reverse of the chlorination of the aromatic ring | 28.4 | 27.7
O=C(Nc1cccnn1)c1cc(Cl)ccc1Cl + Cl ⇌ O=C(Nc1cccnn1)c1ccccc1Cl + ClCl: reverse of the chlorination of the aromatic ring | 28.1 | 27.5
O=C(Nc1nnccc1[N+](=O)[O-])c1ccccc1Cl + O ⇌ O=C(Nc1cccnn1)c1ccccc1Cl + O[N+](=O)[O-]: reverse of the nitration of the aromatic ring with nitric acid | 20.6 | 18.4
O=C(Nc1ccc([N+](=O)[O-])nn1)c1ccccc1Cl + O ⇌ O=C(Nc1cccnn1)c1ccccc1Cl + O[N+](=O)[O-]: reverse of the nitration of the aromatic ring with nitric acid | 26.0 | 24.4
Cc1ccccc1Cl + O=CNc1cccnn1 ⇌ O=C(Nc1cccnn1)c1ccccc1Cl + C: reverse of the exchange of groups with methane | -4.9 | -2.0
Nc1ccco1 + O=C(O)c1cc(N=Cc2ccccc2)co1 ⇌ O=C(Nc1ccco1)c1cc(N=Cc2ccccc2)co1 + O: reverse of the hydrolysis of the C(=O)-N bond | -7.1 | -4.8
O=C(Nc1ccco1)c1cc(N=Cc2ccccc2)c([N+](=O)[O-])o1 + O ⇌ O=C(Nc1ccco1)c1cc(N=Cc2ccccc2)co1 + O[N+](=O)[O-]: reverse of the nitration of the aromatic ring with nitric acid | 22.8 | 21.1
C=Nc1coc(C(=O)Nc2ccco2)c1 + Cc1ccccc1 ⇌ O=C(Nc1ccco1)c1cc(N=Cc2ccccc2)co1 + C: reverse of the exchange of groups with methane | -11.6 | -7.9
Cc1cc(N=Cc2ccccc2)co1 + O=CNc1ccco1 ⇌ O=C(Nc1ccco1)c1cc(N=Cc2ccccc2)co1 + C: reverse of the exchange of groups with methane | -9.8 | -6.3
O=C(Nc1occc1Cl)c1cc(N=Cc2ccccc2)co1 + Cl ⇌ O=C(Nc1ccco1)c1cc(N=Cc2ccccc2)co1 + ClCl: reverse of the chlorination of the aromatic ring | 23.3 | 22.7
O=C(Nc1ccco1)c1cc(N=Cc2cccc(Cl)c2)co1 + Cl ⇌ O=C(Nc1ccco1)c1cc(N=Cc2ccccc2)co1 + ClCl: reverse of the chlorination of the aromatic ring | 29.1 | 28.4
O=C(Nc1ccco1)c1cc(NCc2ccccc2)co1 ⇌ O=C(Nc1ccco1)c1cc(N=Cc2ccccc2)co1 + [H][H]: reverse of the hydrogenation of the C=N bond | 17.4 | 8.8
O=C(Nc1occc1[N+](=O)[O-])c1cc(N=Cc2ccccc2)co1 + O ⇌ O=C(Nc1ccco1)c1cc(N=Cc2ccccc2)co1 + O[N+](=O)[O-]: reverse of the nitration of the aromatic ring with nitric acid | 25.2 | 23.3
Nc1ccco1 + O=C(O)c1ccccc1 ⇌ O=C(Nc1ccco1)c1ccccc1 + O: reverse of the hydrolysis of the C(=O)-N bond | -1.9 | -0.1
O=C(Nc1cc([N+](=O)[O-])co1)c1ccccc1 + O ⇌ O=C(Nc1ccco1)c1ccccc1 + O[N+](=O)[O-]: reverse of the nitration of the aromatic ring with nitric acid | 27.0 | 25.4
Cc1ccccc1 + O=CNc1ccco1 ⇌ O=C(Nc1ccco1)c1ccccc1 + C: reverse of the exchange of groups with methane | -8.7 | -5.6
O=C(Nc1ccco1)c1ccc(Cl)cc1 + Cl ⇌ O=C(Nc1ccco1)c1ccccc1 + ClCl: reverse of the chlorination of the aromatic ring | 29.1 | 28.5
O=C(Nc1ccco1)c1ccccc1Cl + Cl ⇌ O=C(Nc1ccco1)c1ccccc1 + ClCl: reverse of the chlorination of the aromatic ring | 27.0 | 26.1
O=C(Nc1ccc([N+](=O)[O-])o1)c1ccccc1 + O ⇌ O=C(Nc1ccco1)c1ccccc1 + O[N+](=O)[O-]: reverse of the nitration of the aromatic ring with nitric acid | 26.7 | 25.1
Nc1ccncc1 + O=C(O)C1(C=NO)CCCN1C#Cn1ncnn1 ⇌ O=C(Nc1ccncc1)C1(C=NO)CCCN1C#Cn1ncnn1 + O: reverse of the hydrolysis of the C(=O)-N bond | -5.1 | -2.6
O=C(Nc1ccncc1)C1(C=NO)CCC(Cl)N1C#Cn1ncnn1 + Cl ⇌ O=C(Nc1ccncc1)C1(C=NO)CCCN1C#Cn1ncnn1 + ClCl: reverse of the chlorination of a saturated carbon | 32.4 | 31.4
O=C(Nc1ccncc1)C1(CNO)CCCN1C#Cn1ncnn1 ⇌ O=C(Nc1ccncc1)C1(C=NO)CCCN1C#Cn1ncnn1 + [H][H]: reverse of the hydrogenation of the C=N bond | 16.4 | 7.4
O=C(Nc1ccnc(Cl)c1)C1(C=NO)CCCN1C#Cn1ncnn1 + Cl ⇌ O=C(Nc1ccncc1)C1(C=NO)CCCN1C#Cn1ncnn1 + ClCl: reverse of the chlorination of the aromatic ring | 30.4 | 28.5
O=C(Nc1ccncc1)C1(C=NO)CCCN1C=Cn1ncnn1 ⇌ O=C(Nc1ccncc1)C1(C=NO)CCCN1C#Cn1ncnn1 + [H][H]: reverse of the hydrogenation of the C#C bond to C=C | 58.6 | 48.0
C=NO + CC1(C(=O)Nc2ccncc2)CCCN1C#Cn1ncnn1 ⇌ O=C(Nc1ccncc1)C1(C=NO)CCCN1C#Cn1ncnn1 + C: reverse of the exchange of groups with methane | -3.1 | -1.1
O=C(Nc1ccnc([N+](=O)[O-])c1)C1(C=NO)CCCN1C#Cn1ncnn1 + O ⇌ O=C(Nc1ccncc1)C1(C=NO)CCCN1C#Cn1ncnn1 + O[N+](=O)[O-]: reverse of the nitration of the aromatic ring with nitric acid | 27.2 | 25.7
O=C(Nc1ccncc1)C1(C=NO)C(Cl)CCN1C#Cn1ncnn1 + Cl ⇌ O=C(Nc1ccncc1)C1(C=NO)CCCN1C#Cn1ncnn1 + ClCl: reverse of the chlorination of a saturated carbon | 28.5 | 27.3
O=C(Nc1cncnc1)Nc1ccnc([N+](=O)[O-])c1 + O ⇌ O=C(Nc1ccncc1)Nc1cncnc1 + O[N+](=O)[O-]: reverse of the nitration of the aromatic ring with nitric acid | 28.8 | 27.2
O=C(Nc1ccncc1)Nc1cnc([N+](=O)[O-])nc1 + O ⇌ O=C(Nc1ccncc1)Nc1cncnc1 + O[N+](=O)[O-]: reverse of the nitration of the aromatic ring with nitric acid | 24.8 | 23.4
O=C(Nc1cncnc1)Nc1ccnc(Cl)c1 + Cl ⇌ O=C(Nc1ccncc1)Nc1cncnc1 + ClCl: reverse of the chlorination of the aromatic ring | 30.7 | 29.9
Nc1cncnc1 + O=C(O)Nc1ccncc1 ⇌ O=C(Nc1ccncc1)Nc1cncnc1 + O: reverse of the hydrolysis of the C(=O)-N bond | 2.2 | 3.7
O=C(Nc1cncnc1)Nc1ccncc1Cl + Cl ⇌ O=C(Nc1ccncc1)Nc1cncnc1 + ClCl: reverse of the chlorination of the aromatic ring | 30.1 | 29.2
Nc1ccncc1 + O=C(O)Nc1cncnc1 ⇌ O=C(Nc1ccncc1)Nc1cncnc1 + O: reverse of the hydrolysis of the C(=O)-N bond | 2.4 | 3.8
O=C(Nc1ccncn1)c1ccccc1[N+](=O)[O-] + O ⇌ O=C(Nc1ccncn1)c1ccccc1 + O[N+](=O)[O-]: reverse of the nitration of the aromatic ring with nitric acid | 24.1 | 22.5
O=C(Nc1ccncn1)c1cccc([N+](=O)[O-])c1 + O ⇌ O=C(Nc1ccncn1)c1ccccc1 + O[N+](=O)[O-]: reverse of the nitration of the aromatic ring with nitric acid | 29.0 | 27.4
Cc1ccccc1 + O=CNc1ccncn1 ⇌ O=C(Nc1ccncn1)c1ccccc1 + C: reverse of the exchange of groups with methane | -8.9 | -5.8
Nc1ccncn1 + O=C(O)c1ccccc1 ⇌ O=C(Nc1ccncn1)c1ccccc1 + O: reverse of the hydrolysis of the C(=O)-N bond | 0.1 | 1.9
O=C(Nc1ncncc1Cl)c1ccccc1 + Cl ⇌ O=C(Nc1ccncn1)c1ccccc1 + ClCl: reverse of the chlorination of the aromatic ring | 22.0 | 21.2
O=C(Nc1ccncn1)c1ccc(Cl)cc1 + Cl ⇌ O=C(Nc1ccncn1)c1ccccc1 + ClCl: reverse of the chlorination of the aromatic ring | 28.9 | 28.4
O=C(Nc1ccnnc1[N+](=O)[O-])C1CCCCOC1 + O ⇌ O=C(Nc1ccnnc1)C1CCCCOC1 + O[N+](=O)[O-]: reverse of the nitration of the aromatic ring with nitric acid | 25.8 | 24.2
O=C(Nc1ccnnc1)C1CCCC(Cl)OC1 + Cl ⇌ O=C(Nc1ccnnc1)C1CCCCOC1 + ClCl: reverse of the chlorination of a saturated carbon | 35.0 | 34.2
O=C(Nc1cnnc([N+](=O)[O-])c1)C1CCCCOC1 + O ⇌ O=C(Nc1ccnnc1)C1CCCCOC1 + O[N+](=O)[O-]: reverse of the nitration of the aromatic ring with nitric acid | 28.6 | 26.7
Nc1ccnnc1 + O=C(O)C1CCCCOC1 ⇌ O=C(Nc1ccnnc1)C1CCCCOC1 + O: reverse of the hydrolysis of the C(=O)-N bond | -0.6 | 1.2
CC1CCCCOC1 + O=CNc1ccnnc1 ⇌ O=C(Nc1ccnnc1)C1CCCCOC1 + C: reverse of the exchange of groups with methane | -8.7 | -6.1
O=C(Nc1cnnc(Cl)c1)C1CCCCOC1 + Cl ⇌ O=C(Nc1ccnnc1)C1CCCCOC1 + ClCl: reverse of the chlorination of the aromatic ring | 30.2 | 29.3
O=C(Nc1cnncc1Cl)C1CCCCOC1 + Cl ⇌ O=C(Nc1ccnnc1)C1CCCCOC1 + ClCl: reverse of the chlorination of the aromatic ring | 30.9 | 29.9
O=C(Nc1ccnnc1)C1COCCCC1Cl + Cl ⇌ O=C(Nc1ccnnc1)C1CCCCOC1 + ClCl: reverse of the chlorination of a saturated carbon | 32.2 | 31.4
O=C(Nc1ccnnc1)c1c(Cl)cnc2ccnnc12 + Cl ⇌ O=C(Nc1ccnnc1)c1ccnc2ccnnc12 + ClCl: reverse of the chlorination of the aromatic ring | 21.0 | 20.6
Cc1ccnc2ccnnc12 + O=CNc1ccnnc1 ⇌ O=C(Nc1ccnnc1)c1ccnc2ccnnc12 + C: reverse of the exchange of groups with methane | -9.9 | -6.5
Nc1ccnnc1 + O=C(O)c1ccnc2ccnnc12 ⇌ O=C(Nc1ccnnc1)c1ccnc2ccnnc12 + O: reverse of the hydrolysis of the C(=O)-N bond | -4.2 | -2.3
O=C(Nc1ccnnc1Cl)c1ccnc2ccnnc12 + Cl ⇌ O=C(Nc1ccnnc1)c1ccnc2ccnnc12 + ClCl: reverse of the chlorination of the aromatic ring | 29.8 | 28.8
O=C(Nc1cnncc1[N+](=O)[O-])c1ccnc2ccnnc12 + O ⇌ O=C(Nc1ccnnc1)c1ccnc2ccnnc12 + O[N+](=O)[O-]: reverse of the nitration of the aromatic ring with nitric acid | 22.5 | 20.5
O=C(Nc1ccnnc1)c1ccnc2cc([N+](=O)[O-])nnc12 + O ⇌ O=C(Nc1ccnnc1)c1ccnc2ccnnc12 + O[N+](=O)[O-]: reverse of the nitration of the aromatic ring with nitric acid | 23.0 | 21.6